Bond strengths (computed, isolated molecules, 298.15 K, from a machine-learned potential, ±0.5 kcal/mol)

**COC1CC2CCCC21**

bond,radicals formed,bond dissociation enthalpy (kcal/mol)
C-O,methyl radical ([CH3]) + [O]C1CC2CCCC12,81.2
C-O,methoxy radical (C[O]) + [CH]1CC2CCCC12,87.6
C-H,[CH2]OC1CC2CCCC21 + hydrogen atom ([H]),95.9
C-H,CO[C]1CC2CCCC12 + hydrogen atom ([H]),94.7
C-H,COC1[CH]C2CCCC21 + hydrogen atom ([H]),100.2
C-H,COC1C[C]2CCCC21 + hydrogen atom ([H]),101.9
C-H,COC1CC2[CH]CCC21 + hydrogen atom ([H]),97.7
C-H,COC1CC2C[CH]CC21 + hydrogen atom ([H]),98.1
C-H,COC1CC2CC[CH]C21 + hydrogen atom ([H]),97.2
C-H,COC1CC2CCC[C]21 + hydrogen atom ([H]),101.9

**COC1CCC(F)CN1**

bond,radicals formed,bond dissociation enthalpy (kcal/mol)
C-O,methyl radical ([CH3]) + [O]C1CCC(F)CN1,83.6
C-O,methoxy radical (C[O]) + FC1CC[CH]NC1,83.9
C-F,COC1CC[CH]CN1 + fluorine atom ([F]),115.4
C-H,[CH2]OC1CCC(F)CN1 + hydrogen atom ([H]),95.6
C-H,CO[C]1CCC(F)CN1 + hydrogen atom ([H]),93.5
C-H,COC1[CH]CC(F)CN1 + hydrogen atom ([H]),100.3
C-H,COC1C[CH]C(F)CN1 + hydrogen atom ([H]),99.2
C-H,COC1CC[C](F)CN1 + hydrogen atom ([H]),99.2
C-H,COC1CCC(F)[CH]N1 + hydrogen atom ([H]),92.2
N-H,COC1CCC(F)C[N]1 + hydrogen atom ([H]),96.2